Proton affinities of Oc1cc(S)ccn1 (computed, gas phase, 298.15 K, from a machine-learned potential, ±1.9 kJ/mol)

ion formed: atom | proton affinity (kJ/mol)
Oc1cc(S)cc[nH+]1: N | 922.0
[OH2+]c1cc(S)ccn1: O | 735.9